Computed isomers (isolated molecules, 298.15 K)

**C13H11N3O2 (±3 kJ/mol)**

isomer	ΔH relative to the lowest isomer listed (kJ/mol)
COc1cc2ccnnc2c2c(OC)ccnc12	259
COc1cc2ccc3nncnc3c2cc1CO	198
O=C(O[C@H]1CCc2ccccc21)c1cncnn1	188
CC(=O)c1ccnc(CC(=O)c2cncnc2)c1	124
NC(=O)c1ccccc1C(=O)Nc1cccnc1	0

**C7H10N2O (±1.9 kJ/mol)**

isomer	ΔH relative to the lowest isomer listed (kJ/mol)
C1CCc2nonc2CC1	212
c1[nH]nc2c1OCCCC2	121
CNc1ccc(OC)cn1	95
CCOc1cc(N)ccn1	23
CC(=O)Nc1c[nH]cc1C	0

**C14H16 (±1 kJ/mol)**

isomer	ΔH relative to the lowest isomer listed (kJ/mol)
C#CC[C@H]1CC[C@H]1Cc1ccccc1	11
C#CC[C@H]1CC[C@@H]1Cc1ccccc1	0